Conformers (computed, isolated molecules, atoms numbered as in the SMILES, hydrogens last, ±0.4 kJ/mol)

CO[C@@H]1CO[C@@]23CC[C@@H](NO)N[C@H]2CCN[C@@]13N

conformer	shape	relative energy (kJ/mol)
1	C1-O2-C3-C4 -79°; C8-C9-N10-O11 -72°; C9-N10-O11-H31 123°; N16-C17-N18-H39 51°; O5 on C6 axial; C17 on C6 equatorial; N10 on C9 equatorial; C14 on C13 equatorial; O5 on C6 axial; C7 on C6 equatorial; N12 on C13 equatorial; N18 on C17 axial; C3 on C17 equatorial	0.00
2	C1-O2-C3-C4 -83°; C8-C9-N10-O11 178°; C9-N10-O11-H31 -37°; N16-C17-N18-H39 163°; O5 on C6 axial; C17 on C6 equatorial; N10 on C9 equatorial; C14 on C13 equatorial; O5 on C6 axial; C7 on C6 equatorial; N12 on C13 equatorial; N18 on C17 axial; C3 on C17 equatorial; hydrogen bond O11-H···N12 2.11 Å	0.24
3	C1-O2-C3-C4 -77°; C8-C9-N10-O11 -58°; C9-N10-O11-H31 -124°; N16-C17-N18-H39 47°; O5 on C6 axial; C17 on C6 equatorial; N10 on C9 equatorial; C14 on C13 equatorial; O5 on C6 axial; C7 on C6 equatorial; N12 on C13 equatorial; N18 on C17 axial; C3 on C17 equatorial	4.19
4	C1-O2-C3-C4 -79°; C8-C9-N10-O11 59°; C9-N10-O11-H31 122°; N16-C17-N18-H39 50°; O5 on C6 axial; C17 on C6 equatorial; N10 on C9 equatorial; C14 on C13 equatorial; O5 on C6 axial; C7 on C6 equatorial; N12 on C13 equatorial; N18 on C17 axial; C3 on C17 equatorial	9.73
5	C1-O2-C3-C4 -79°; C8-C9-N10-O11 -53°; C9-N10-O11-H31 -121°; N16-C17-N18-H39 41°; hydrogen bond N10-H···O5 2.09 Å	16.68

CO[C@@H]1CO[C@@]23CC[C@H](NO)N[C@H]2CCN[C@]13N

conformer	shape	relative energy (kJ/mol)
1	C1-O2-C3-C4 -78°; C8-C9-N10-O11 -75°; C9-N10-O11-H31 -42°; N16-C17-N18-H39 159°; hydrogen bond O11-H···N12 2.06 Å	0.00
2	C1-O2-C3-C4 -172°; C8-C9-N10-O11 55°; C9-N10-O11-H31 124°; N16-C17-N18-H39 156°	0.85
3	C1-O2-C3-C4 -171°; C8-C9-N10-O11 168°; C9-N10-O11-H31 132°; N16-C17-N18-H39 19°	1.77
4	C1-O2-C3-C4 -170°; C8-C9-N10-O11 -171°; C9-N10-O11-H31 -122°; N16-C17-N18-H39 18°	2.72
5	C1-O2-C3-C4 -157°; C8-C9-N10-O11 -72°; C9-N10-O11-H31 123°; N16-C17-N18-H39 3°; hydrogen bond N12-H···O11 2.21 Å	6.18

COC(CC(F)(F)F)(OC)C(F)F

conformer	shape	relative energy (kJ/mol)
1	C1-O2-C3-C4 -60°; O2-C3-C4-C5 -54°; C3-C4-C5-F6 -62°; O2-C3-O9-C10 53°; O2-C3-C11-F12 180°	0.00
2	C1-O2-C3-C4 -59°; O2-C3-C4-C5 -170°; C3-C4-C5-F6 -51°; O2-C3-O9-C10 60°; O2-C3-C11-F12 75°	7.14
3	C1-O2-C3-C4 59°; O2-C3-C4-C5 163°; C3-C4-C5-F6 172°; O2-C3-O9-C10 -60°; O2-C3-C11-F12 45°	10.64
4	C1-O2-C3-C4 -65°; O2-C3-C4-C5 106°; C3-C4-C5-F6 -172°; O2-C3-O9-C10 56°; O2-C3-C11-F12 -174°	11.88
5	C1-O2-C3-C4 -71°; O2-C3-C4-C5 -170°; C3-C4-C5-F6 -51°; O2-C3-O9-C10 -58°; O2-C3-C11-F12 -81°	13.82